**Bond lengths and angles (computed, isolated molecules, atoms numbered as in the SMILES, hydrogens last)**

CP(C)[C@H]1CC[C@H]2[C@@H](C[C@@H]1CCCN1CCNC1)C[C@@H]2NN:

bond,length (Å)
C1-P2,1.839
P2-C3,1.840
P2-C4,1.874
C4-C5,1.533
C5-C6,1.532
C6-C7,1.516
C7-C8,1.553
C8-C9,1.513
C9-C10,1.540
C10-C11,1.535
C11-C12,1.523
C12-C13,1.522
C13-N14,1.453
N14-C15,1.458
C15-C16,1.539
C16-N17,1.479
N17-C18,1.450
C8-C19,1.547
C19-C20,1.541
C20-N21,1.451
N21-N22,1.426
C10-C4,1.547
C18-N14,1.461
C20-C7,1.544

angle,value (degrees)
C1-P2-C3,99.0
C1-P2-C4,102.7
C3-P2-C4,101.6
P2-C4-C5,113.2
P2-C4-C10,110.1
C5-C4-C10,114.4
C4-C5-C6,117.4
C5-C6-C7,113.4
C6-C7-C8,115.1
C6-C7-C20,114.9
C8-C7-C20,88.8
C7-C8-C9,118.1
C7-C8-C19,89.0
C9-C8-C19,117.4

CP(C)[C@H]1CC[C@@H]2[C@H](C[C@H]1CCCN1CCNC1)C[C@H]2NN:

bond,length (Å)
C1-P2,1.840
P2-C3,1.840
P2-C4,1.863
C4-C5,1.539
C5-C6,1.538
C6-C7,1.515
C7-C8,1.562
C8-C9,1.516
C9-C10,1.534
C10-C11,1.535
C11-C12,1.525
C12-C13,1.520
C13-N14,1.451
N14-C15,1.460
C15-C16,1.540
C16-N17,1.478
N17-C18,1.449
C8-C19,1.548
C19-C20,1.541
C20-N21,1.451
N21-N22,1.426
C10-C4,1.547
C18-N14,1.462
C20-C7,1.544

angle,value (degrees)
C1-P2-C3,97.6
C1-P2-C4,99.7
C3-P2-C4,99.6
P2-C4-C5,108.9
P2-C4-C10,110.8
C5-C4-C10,118.2
C4-C5-C6,115.9
C5-C6-C7,112.6
C6-C7-C8,114.1
C6-C7-C20,115.7
C8-C7-C20,89.3
C7-C8-C9,117.1
C7-C8-C19,89.1
C9-C8-C19,115.4

CP(C)[C@H]1CC[C@H]2CC[C@H](/C=N/O)S[C@]2(S(=O)(=O)C2CC2)C1:

bond,length (Å)
C1-P2,1.839
P2-C3,1.839
P2-C4,1.856
C4-C5,1.530
C5-C6,1.539
C6-C7,1.531
C7-C8,1.526
C8-C9,1.523
C9-C10,1.525
C10-C11,1.492
C11=N12,1.273
N12-O13,1.400
C10-S14,1.827
S14-C15,1.818
C15-S16,1.828
S16=O17,1.440
S16=O18,1.437
S16-C19,1.757
C19-C20,1.507
C20-C21,1.495
C15-C22,1.558
C22-C4,1.531
C15-C7,1.542
C21-C19,1.503

angle,value (degrees)
C1-P2-C3,99.2
C1-P2-C4,102.3
C3-P2-C4,101.2
P2-C4-C5,109.9
P2-C4-C22,115.4
C5-C4-C22,110.6
C4-C5-C6,111.6
C5-C6-C7,113.0
C6-C7-C8,111.5
C6-C7-C15,112.7
C8-C7-C15,115.6
C7-C8-C9,113.2
C8-C9-C10,113.7
C9-C10-C11,111.0

CP(C)[C@H]1CC[C@H]2CC[C@H](/C=N\O)S[C@@]2(S(=O)(=O)C2CC2)C1:

bond,length (Å)
C1-P2,1.838
P2-C3,1.839
P2-C4,1.850
C4-C5,1.539
C5-C6,1.532
C6-C7,1.529
C7-C8,1.531
C8-C9,1.521
C9-C10,1.528
C10-C11,1.502
C11=N12,1.277
N12-O13,1.410
C10-S14,1.817
S14-C15,1.821
C15-S16,1.823
S16=O17,1.441
S16=O18,1.438
S16-C19,1.755
C19-C20,1.503
C20-C21,1.495
C15-C22,1.553
C22-C4,1.527
C15-C7,1.550
C21-C19,1.507

angle,value (degrees)
C1-P2-C3,98.5
C1-P2-C4,98.7
C3-P2-C4,100.0
P2-C4-C5,110.3
P2-C4-C22,110.4
C5-C4-C22,109.7
C4-C5-C6,111.5
C5-C6-C7,111.2
C6-C7-C8,112.6
C6-C7-C15,107.8
C8-C7-C15,115.3
C7-C8-C9,114.2
C8-C9-C10,112.4
C9-C10-C11,112.8

CP(C)[C@H]1CC[C@H]2CC[C@H]21:

bond,length (Å)
C1-P2,1.838
P2-C3,1.838
P2-C4,1.844
C4-C5,1.534
C5-C6,1.533
C6-C7,1.527
C7-C8,1.547
C8-C9,1.547
C9-C10,1.552
C10-C4,1.532
C10-C7,1.566

angle,value (degrees)
C1-P2-C3,98.8
C1-P2-C4,99.0
C3-P2-C4,98.8
P2-C4-C5,114.3
P2-C4-C10,114.5
C5-C4-C10,103.4
C4-C5-C6,103.1
C5-C6-C7,104.4
C6-C7-C8,115.1
C6-C7-C10,105.8
C8-C7-C10,89.7
C7-C8-C9,90.5
C8-C9-C10,90.2
C9-C10-C4,116.4

CP(C)[C@H]1CC[C@H]2CC[C@@H]21:

bond,length (Å)
C1-P2,1.838
P2-C3,1.838
P2-C4,1.837
C4-C5,1.577
C5-C6,1.575
C6-C7,1.515
C7-C8,1.551
C8-C9,1.566
C9-C10,1.549
C10-C4,1.518
C10-C7,1.510

angle,value (degrees)
C1-P2-C3,99.0
C1-P2-C4,99.5
C3-P2-C4,98.9
P2-C4-C5,112.4
P2-C4-C10,115.2
C5-C4-C10,99.5
C4-C5-C6,108.6
C5-C6-C7,100.3
C6-C7-C8,138.9
C6-C7-C10,103.1
C8-C7-C10,87.4
C7-C8-C9,85.7
C8-C9-C10,85.5
C9-C10-C4,138.8